## Computed conformers of N#C/C=C/C=C\B(O)O (isolated molecules, atoms numbered as in the SMILES, hydrogens last, ±0.4 kJ/mol)

conformer,shape,ΔE (kJ/mol)
1,C3-C4-C5-C6 180°; C5-C6-B7-O8 -1°; C6-B7-O8-H14 -180°; C6-B7-O9-H15 0°,0.0
2,C3-C4-C5-C6 178°; C5-C6-B7-O8 -42°; C6-B7-O8-H14 -6°; C6-B7-O9-H15 178°,7.0
3,C3-C4-C5-C6 178°; C5-C6-B7-O8 -49°; C6-B7-O8-H14 -5°; C6-B7-O9-H15 -4°,15.3